Heats of reaction (computed, isolated molecules, 298.15 K, ±0.7 kcal/mol)

reaction	ΔH (kcal/mol)	ΔG (kcal/mol)
CN(C)C1CCCCC1=O + chlorine (ClCl) → CN(C)C1CC(Cl)CCC1=O + hydrogen chloride (Cl)	-31.4	-30.9
CN(C)C1CCCCC1=O + hydroxylamine (NO) → CN(C)C1CCCCC1=NO + water (O)	-8.6	-7.2
CN(C)C1CCCCC1=O + methanol (CO) → COC1(O)CCCCC1N(C)C	-6.5	7.4
CN(C)C1CCCCC1=O + methylamine (CN) → CN=C1CCCCC1N(C)C + water (O)	-0.9	0.2
CN(C)C1CCCCC1=O + hydrogen cyanide (C#N) → CN(C)C1CCCCC1(O)C#N	-15.5	-3.6
CN(C)C1CCCCC1=O + hydrogen ([H][H]) → CN(C)C1CCCCC1O	-17.8	-8.7
CN(C)C1CCCCC1=O + chlorine (ClCl) → CN(C)C1C(=O)CCCC1Cl + hydrogen chloride (Cl)	-29.7	-29.2
CN(C)C1CCCCC1=O + water (O) → CN(C)C1CCCCC1(O)O	-8.9	3.3